**Computed enthalpies of homolysis of CC(C)(C)c1ncc(C(F)(F)F)cn1 (isolated molecules, 298.15 K, ±2 kJ/mol)**

bond: radicals formed, enthalpy of homolysis (kJ/mol)
- C-C: [CH3] + C[C](C)c1ncc(C(F)(F)F)cn1, 312.8
- C-C: C[C](C)C + FC(F)(F)c1cn[c]nc1, 417.5
- C-C: CC(C)(C)c1nc[c]cn1 + F[C](F)F, 460.2
- C-F: CC(C)(C)c1ncc([C](F)F)cn1 + [F], 498.9
- C-H: [CH2]C(C)(C)c1ncc(C(F)(F)F)cn1 + [H], 427.7
- C-H: CC(C)(C)c1n[c]c(C(F)(F)F)cn1 + [H], 443.9